**Electron affinities of radicals, computed (gas phase, 298.15 K, ±2 kJ/mol)**

radical: anion; electron affinity (kJ/mol)
- [CH2]C(=O)C=C(O)B(O)O: [CH2-]C(=O)C=C(O)B(O)O; 216.7
- [CH2]C(=O)C(O)=CC(C)=O: [CH2-]C(=O)C(O)=CC(C)=O; 267.7
- CC(=O)C=C([O])C1CC1: CC(=O)C=C([O-])C1CC1; 272.2
- CC(=O)C=C(O)[CH]C#N: CC(=O)C=C(O)[CH-]C#N; 286.6
- CC(=O)C=C([O])B(O)O: CC(=O)C=C([O-])B(O)O; 300.3
- CC(=O)C=C([O])C(C)=O: CC(=O)C=C([O-])C(C)=O; 307.1
- CC(=O)C=C([O])C(F)F: CC(=O)C=C([O-])C(F)F; 315.3
- CC(=O)C=C([O])CC#N: CC(=O)C=C([O-])CC#N; 327.5
- CC(=O)C=C([O])C#N: CC(=O)C=C([O-])C#N; 343.7
- CC(=O)C=C(O)B([O])O: CC(=O)C=C(O)B([O-])O; 374.9